Calculated positions (Å) and forces (eV/Å, ±0.009), one bond to hydrogen stretched or pressed. Atoms in the order of the SMILES, hydrogens last

molecule	bond	relaxed length (Å)	length (Å)	force on H, away from its neighbour (eV/Å)	energy above the relaxed shape (eV)
COc1ccc([C@@](O)(C#N)CN)cc1	C13–H25	1.08	0.94	6.78	0.39
C#C/C=C/C=N\N	C5–H11	1.08	1.40	-4.65	1.03

**COc1ccc([C@@](O)(C#N)CN)cc1**

{"atoms": ["C", "O", "C", "C", "C", "C", "C", "O", "C", "N", "C", "N", "C", "C", "H", "H", "H", "H", "H", "H", "H", "H", "H", "H", "H", "H"],
 "positions": [[4.03, 2.18, 0.05], [3.25, 1.54, 1.04], [2.13, 0.9, 0.63], [1.39, 0.25, 1.63], [0.25, -0.44, 1.3], [-0.2, -0.51, -0.02], [-1.49, -1.2, -0.37], [-1.51, -1.55, -1.73], [-1.67, -2.43, 0.45], [-1.88, -3.36, 1.11], [-2.7, -0.28, -0.08], [-3.9, -0.92, -0.6], [0.53, 0.13, -1.01], [1.7, 0.84, -0.7], [4.87, 2.62, 0.56], [3.46, 2.96, -0.46], [4.39, 1.46, -0.69], [1.75, 0.3, 2.64], [-0.3, -0.96, 2.08], [-2.45, -1.64, -1.95], [-2.52, 0.64, -0.63], [-2.72, -0.06, 0.99], [-4.25, -1.62, 0.04], [-4.63, -0.25, -0.76], [0.25, 0.08, -1.91], [2.25, 1.32, -1.49]],
 "forces": [[0.02, 0.0, 0.04], [0.02, 0.03, 0.0], [0.01, 0.0, -0.02], [-0.03, -0.02, -0.03], [-0.01, 0.01, -0.04], [0.06, 0.01, 0.17], [0.02, -0.01, 0.03], [0.01, 0.03, -0.02], [0.0, 0.04, -0.03], [-0.01, -0.03, 0.02], [0.02, 0.01, -0.03], [-0.04, 0.0, 0.0], [1.98, 0.35, 6.23], [-0.02, -0.04, 0.14], [-0.03, -0.01, -0.01], [-0.01, 0.01, 0.0], [0.0, 0.0, -0.01], [0.0, 0.0, 0.01], [0.0, -0.01, 0.02], [0.01, 0.0, 0.0], [-0.01, -0.01, 0.01], [0.0, 0.01, 0.01], [0.0, 0.01, -0.01], [0.02, -0.01, 0.0], [-2.05, -0.36, -6.45], [0.01, 0.01, -0.03]]}

**C#C/C=C/C=N\N**

{"atoms": ["C", "C", "C", "C", "C", "N", "N", "H", "H", "H", "H", "H", "H"],
 "positions": [[-1.74, -2.19, -2.18], [-0.95, -1.8, -1.36], [-0.01, -1.36, -0.39], [0.15, -0.07, -0.03], [1.15, 0.33, 0.94], [1.32, 1.5, 1.45], [0.48, 2.51, 1.03], [-2.44, -2.53, -2.9], [0.61, -2.12, 0.08], [-0.46, 0.68, -0.52], [2.05, -0.65, 1.39], [0.53, 3.26, 1.7], [-0.48, 2.23, 0.88]],
 "forces": [[-0.05, -0.02, -0.05], [0.03, 0.05, 0.05], [-0.01, -0.01, -0.01], [0.21, -0.36, 0.08], [2.65, -2.36, 1.48], [0.19, -0.65, -0.04], [-0.09, 0.04, -0.09], [0.0, 0.0, 0.0], [0.01, 0.04, 0.0], [0.04, 0.05, 0.04], [-3.0, 3.21, -1.51], [0.01, 0.01, 0.03], [0.02, 0.01, 0.01]]}